Geometry (computed, gas phase, Å, at the energy minimum)

**C=C[C@@H](Cl)CCC#N, C6H8ClN**

16
C=C[C@@H](Cl)CCC#N
C 0.7811 -1.5554 0.5769
H -1.5728 1.9185 0.6857
H 0.6789 1.0690 1.3715
H 1.2560 -1.4964 1.5492
H -0.7115 -0.7060 -0.6836
Cl -1.5964 -0.7004 1.4875
C -0.2565 -0.5255 0.2889
H 1.1460 0.9405 -0.3239
C 0.3014 0.8865 0.3651
H 1.9088 -3.2090 -0.0716
C -1.1954 1.8281 -1.3610
H -0.2676 2.9570 0.1213
C -0.7168 1.9711 0.0144
N -1.5472 1.6769 -2.4519
C 1.1351 -2.4917 -0.3005
H 0.6567 -2.5631 -1.2680

Rotational constants (GHz): 2.189, 1.090, 0.894

**C=C[C@@H](Cl)CCC(C)C, C8H15Cl**

24
C=C[C@@H](Cl)CCC(C)C
C -0.7796 -0.3032 -1.9048
C 0.4942 -0.8035 -1.2335
C -0.4075 1.8549 2.2699
H 0.4875 -2.7363 -2.2006
H -0.5398 1.4676 3.2737
H -1.5224 -1.1024 -1.9538
H 1.1751 -1.6860 0.5985
C 0.2302 -1.3488 0.1694
H -0.5316 -0.8414 2.1181
C -0.4348 -0.3747 1.1357
H -1.3919 3.6770 2.6527
C -0.8696 3.0584 1.9381
C 0.2845 0.9541 1.3055
H 1.3915 -1.5041 -3.0808
H -0.4088 -2.2329 0.0831
H -1.4470 -0.1374 0.7991
C 1.1550 -1.8800 -2.0855
H -0.7308 3.4557 0.9412
H 2.0784 -2.2332 -1.6267
H -1.2273 0.5352 -1.3711
H 1.1959 0.0323 -1.1515
Cl 1.9687 0.6651 1.8979
H -0.5752 0.0249 -2.9238
H 0.4051 1.4588 0.3493

Rotational constants (GHz): 1.931, 0.764, 0.628